Electron affinities of radicals (calculated, isolated molecules, 298.15 K, ±2 kJ/mol)

| radical | anion | electron affinity (kJ/mol) |
| --- | --- | --- |
| CC#Cc1cc([NH])on1 | CC#Cc1cc([NH-])on1 | 212 |
| COC[N]C(=O)NCc1ccccc1 | COC[N-]C(=O)NCc1ccccc1 | 269 |
| COCNC(=O)[N]Cc1ccccc1 | COCNC(=O)[N-]Cc1ccccc1 | 272 |